Bond lengths and angles, calculated (gas phase, atoms numbered as in the SMILES, hydrogens last)

**CC(=O)O[C@@H]1CO[C@@H](C=O)C1**

bond	length (Å)
C1-C2	1.498
C2=O3	1.203
C2-O4	1.351
O4-C5	1.438
C5-C6	1.514
C6-O7	1.430
O7-C8	1.422
C8-C9	1.508
C9=O10	1.205
C8-C11	1.528
C11-C5	1.520
C1-H12	1.088
C1-H13	1.088
C1-H14	1.084
C5-H15	1.086
C6-H16	1.088
C6-H17	1.091
C8-H18	1.092
C9-H19	1.105
C11-H20	1.092
C11-H21	1.085

angle	value (degrees)
C1-C2-O3	125.9
C1-C2-O4	110.9
O3-C2-O4	123.3
C2-O4-C5	115.3
O4-C5-C6	107.1
O4-C5-C11	110.4
C6-C5-C11	102.2
C5-C6-O7	106.5
C6-O7-C8	110.0
O7-C8-C9	108.8
O7-C8-C11	105.5
C9-C8-C11	111.3
C8-C9-O10	123.6
C8-C11-C5	101.2

**CC(=O)O[C@@H]1CO[C@H](C=O)C1**

bond	length (Å)
C1-C2	1.496
C2=O3	1.202
C2-O4	1.355
O4-C5	1.439
C5-C6	1.512
C6-O7	1.431
O7-C8	1.424
C8-C9	1.520
C9=O10	1.206
C8-C11	1.523
C11-C5	1.520
C1-H12	1.084
C1-H13	1.087
C1-H14	1.089
C5-H15	1.086
C6-H16	1.088
C6-H17	1.092
C8-H18	1.092
C9-H19	1.104
C11-H20	1.086
C11-H21	1.089

angle	value (degrees)
C1-C2-O3	126.2
C1-C2-O4	110.8
O3-C2-O4	123.0
C2-O4-C5	115.4
O4-C5-C6	106.2
O4-C5-C11	109.3
C6-C5-C11	101.9
C5-C6-O7	106.1
C6-O7-C8	109.3
O7-C8-C9	109.3
O7-C8-C11	106.4
C9-C8-C11	112.2
C8-C9-O10	123.5
C8-C11-C5	100.6

**CC(=O)O[C@@H]1CO[C@H](C=[N+]=[N-])C1**

bond	length (Å)
C1-C2	1.499
C2=O3	1.205
C2-O4	1.347
O4-C5	1.439
C5-C6	1.529
C6-O7	1.417
O7-C8	1.431
C8-C9	1.480
C9=N10	1.301
N10=N11	1.136
C8-C12	1.533
C12-C5	1.528
C1-H13	1.087
C1-H14	1.088
C1-H15	1.084
C5-H16	1.087
C6-H17	1.096
C6-H18	1.085
C8-H19	1.098
C9-H20	1.077
C12-H21	1.089
C12-H22	1.087

angle	value (degrees)
C1-C2-O3	125.6
C1-C2-O4	111.0
O3-C2-O4	123.3
C2-O4-C5	114.9
O4-C5-C6	111.8
O4-C5-C12	107.5
C6-C5-C12	103.4
C5-C6-O7	105.7
C6-O7-C8	104.8
O7-C8-C9	111.2
O7-C8-C12	103.8
C9-C8-C12	113.6
C8-C9-N10	119.0
C9-N10-N11	177.9

**CC(=O)O[C@@H]1CO[C@@H](N(C)C)C1**

bond	length (Å)
C1-C2	1.499
C2=O3	1.205
C2-O4	1.347
O4-C5	1.440
C5-C6	1.517
C6-O7	1.418
O7-C8	1.443
C8-N9	1.437
N9-C10	1.455
N9-C11	1.457
C8-C12	1.533
C12-C5	1.515
C1-H13	1.084
C1-H14	1.088
C1-H15	1.088
C5-H16	1.087
C6-H17	1.096
C6-H18	1.086
C8-H19	1.090
C10-H20	1.088
C10-H21	1.088
C10-H22	1.096
C11-H23	1.088
C11-H24	1.097
C11-H25	1.089
C12-H26	1.086
C12-H27	1.088

angle	value (degrees)
C1-C2-O3	125.6
C1-C2-O4	110.9
O3-C2-O4	123.5
C2-O4-C5	115.4
O4-C5-C6	110.7
O4-C5-C12	107.0
C6-C5-C12	101.8
C5-C6-O7	105.2
C6-O7-C8	109.6
O7-C8-N9	113.3
O7-C8-C12	105.8
N9-C8-C12	113.8
C8-N9-C10	113.8
C8-N9-C11	111.4

**CC(=O)O[C@@H]1CO[C@H](N)C1**

bond	length (Å)
C1-C2	1.498
C2=O3	1.204
C2-O4	1.349
O4-C5	1.444
C5-C6	1.516
C6-O7	1.423
O7-C8	1.441
C8-N9	1.434
C8-C10	1.528
C10-C5	1.514
C1-H11	1.088
C1-H12	1.084
C1-H13	1.088
C5-H14	1.086
C6-H15	1.087
C6-H16	1.094
C8-H17	1.089
N9-H18	1.011
N9-H19	1.012
C10-H20	1.089
C10-H21	1.086

angle	value (degrees)
C1-C2-O3	125.7
C1-C2-O4	111.0
O3-C2-O4	123.4
C2-O4-C5	115.3
O4-C5-C6	111.1
O4-C5-C10	107.1
C6-C5-C10	101.8
C5-C6-O7	106.2
C6-O7-C8	110.8
O7-C8-N9	113.4
O7-C8-C10	104.8
N9-C8-C10	111.7
C8-C10-C5	103.3

**CC(=O)O[C@@H]1CO[C@H](OC(C)=O)C1**

bond	length (Å)
C1-C2	1.498
C2=O3	1.205
C2-O4	1.346
O4-C5	1.439
C5-C6	1.535
C6-O7	1.433
O7-C8	1.381
C8-O9	1.446
O9-C10	1.344
C10-C11	1.499
C10=O12	1.206
C8-C13	1.517
C13-C5	1.522
C1-H14	1.087
C1-H15	1.089
C1-H16	1.084
C5-H17	1.086
C6-H18	1.086
C6-H19	1.089
C8-H20	1.085
C11-H21	1.087
C11-H22	1.088
C11-H23	1.084
C13-H24	1.085
C13-H25	1.088

angle	value (degrees)
C1-C2-O3	125.8
C1-C2-O4	111.1
O3-C2-O4	123.1
C2-O4-C5	114.5
O4-C5-C6	111.6
O4-C5-C13	107.8
C6-C5-C13	103.8
C5-C6-O7	106.5
C6-O7-C8	108.4
O7-C8-O9	107.0
O7-C8-C13	105.4
O9-C8-C13	110.6
C8-O9-C10	115.4
O9-C10-C11	111.1